# Enthalpies of isomers, computed (isolated molecules, 298.15 K, from a machine-learned potential, ±0.4 kcal/mol)

## C9H14O

isomer                        ΔH relative to the lowest isomer listed (kcal/mol)
C#CC[C@@H](CC=O)CCC           0.0
C=C/C(=C/COC)C1CC1            15.5
CC(C)(C)[C@@H]1C=C1[C@H]1CO1  36.4

## C9H14N4O6S2

isomer                                                         ΔH relative to the lowest isomer listed (kcal/mol)
NS(=O)(=O)[C@@H]1c2nonc2[C@H]1S(=O)(=O)[C@@H]1CCC[C@@H](O)N1   0.0
NS(=O)(=O)[C@@H]1c2nonc2[C@@H]1S(=O)(=O)[C@H]1CCC[C@@H](O)N1   3.0
NS(=O)(=O)[C@@H]1c2nonc2[C@@H]1S(=O)(=O)[C@@H]1CCC[C@@H](O)N1  3.7
NS(=O)(=O)[C@@H]1c2nonc2[C@@H]1S(=O)(=O)[C@H]1CCC[C@H](O)N1    4.3